# Computed bond strengths (isolated molecules, 298.15 K, ±1.8 kJ/mol)

## CC=CC(=O)OC

bond: radicals formed | bond dissociation enthalpy (kJ/mol)
C-H: [CH2]C=CC(=O)OC + [H] | 359.3
C-O: CC=CC([O])=O + [CH3] | 366.3
C-H: [CH2]OC(=O)C=CC + [H] | 413.8
C-O: CC=C[C]=O + C[O] | 416.1
C-C: [CH3] + [CH]=CC(=O)OC | 435.2
C-C: [CH]=CC + CO[C]=O | 446.6
C-H: C[C]=CC(=O)OC + [H] | 454.2
C-H: CC=[C]C(=O)OC + [H] | 472.1

## CC=CC=O

C-H: [CH2]C=CC=O + [H] | 357.6
C-H: CC=C[C]=O + [H] | 377.4
C-C: [CH]=CC + [CH]=O | 411.6
C-C: [CH3] + [CH]=CC=O | 434.1
C-H: C[C]=CC=O + [H] | 454.5
C-H: CC=[C]C=O + [H] | 472.7

## CC=CCC

C-C: [CH2]C=CC + [CH3] | 312.7
C-H: C[CH]C=CC + [H] | 353.4
C-H: [CH2]C=CCC + [H] | 364.7
C-C: [CH]=CC + [CH2]C | 419.1
C-H: [CH2]CC=CC + [H] | 424.8
C-C: [CH3] + [CH]=CCC | 425.7
C-H: C[C]=CCC + [H] | 452.5
C-H: CC=[C]CC + [H] | 453.5

## CC=CCC(C)=O

C-C: [CH2]C=CC + C[C]=O | 286.0
C-H: CC=C[CH]C(C)=O + [H] | 333.0
C-C: CC=CC[C]=O + [CH3] | 351.8
C-H: [CH2]C=CCC(C)=O + [H] | 365.4
C-C: [CH]=CC + [CH2]C(C)=O | 397.1
C-H: [CH2]C(=O)CC=CC + [H] | 402.2
C-C: [CH3] + [CH]=CCC(C)=O | 424.8
C-H: C[C]=CCC(C)=O + [H] | 453.0
C-H: CC=[C]CC(C)=O + [H] | 455.4